Tautomeric equilibria (computed, isolated molecules, 298.15 K, ±1.2 to 3 kJ/mol)

tautomer A: tautomer B | ΔH (A to B) (kJ/mol) | ΔG (A to B) (kJ/mol)
CN(C)C1C=C(O)N(S(C)(=O)=O)CC1: CN(C)C1CCN(S(C)(=O)=O)C(=O)C1 | -61 | -63
CC(C)c1cccc(C(O)=CN(C)C)c1: CC(C)c1cccc(C(=O)CN(C)C)c1 | -24 | -23
OC1=C(c2ccccc2)CO1: O=C1OCC1c1ccccc1 | -111 | -109
CCC1CC(C(=N)O)OC1=O: CCC1CC(C(N)=O)OC1=O | -54 | -55
CCC1=C(O)OC(C(N)=O)C1: CCC1CC(C(N)=O)OC1=O | -105 | -101
CCC1=C(O)OC(C(=N)O)C1: CCC1CC(C(N)=O)OC1=O | -155 | -153
CCC1=C(O)OC(=C(N)O)C1: CCC1CC(C(N)=O)OC1=O | -209 | -204
CC(O)=CP(C)C: CC(=O)CP(C)C | -28 | -30
C=C(O)CP(C)C: CC(=O)CP(C)C | -52 | -54
C=CC1C=C(O)N(CO)CC1: C=CC1CCN(CO)C(=O)C1 | -98 | -98
C=C(C)CC(O)=NCSC: C=C(C)CC(=O)NCSC | -59 | -60
C=C(C)C=C(O)NCSC: C=C(C)CC(=O)NCSC | -91 | -92
OC(=CBr)CCl: O=C(CCl)CBr | -28 | -30
OC(=CCl)CBr: O=C(CCl)CBr | -23 | -24